## Proton affinities (calculated, isolated molecules, 298.15 K, ±0.6 kcal/mol)

### C#CC(C)Oc1cnc(C#Cc2cc(NC(C)=O)ncn2)nc1Cl

ion formed,atom,proton affinity (kcal/mol)
C#CC(C)Oc1cnc(C#Cc2cc(NC(C)=O)nc[nH+]2)nc1Cl,N,229.7
C#CC(C)Oc1cnc(C#Cc2cc(NC(C)=O)[nH+]cn2)nc1Cl,N,227.0
C#CC(C)Oc1c[nH+]c(C#Cc2cc(NC(C)=O)ncn2)nc1Cl,N,222.9
C#CC(C)Oc1cnc(C#Cc2cc(NC(C)=[OH+])ncn2)nc1Cl,O,219.8
C#CC(C)Oc1cnc(C#Cc2cc(NC(C)=O)ncn2)[nH+]c1Cl,N,219.5
C#CC(C)[OH+]c1cnc(C#Cc2cc(NC(C)=O)ncn2)nc1Cl,O,183.5

### C#CC(CO)c1ncno1

ion formed,atom,proton affinity (kcal/mol)
C#CC(CO)c1[nH+]cno1,N,207.7
C#CC(CO)c1nc[nH+]o1,N,196.2

### C#CC(F)(F)c1c(C)c(C(=O)OC)c2cn[nH]c2c1S(N)(=O)=O

ion formed,atom,proton affinity (kcal/mol)
C#CC(F)(F)c1c(C)c(C(=O)OC)c2c[nH+][nH]c2c1S(N)(=O)=O,N,217.6
C#CC(F)(F)c1c(C)c(C(=[OH+])OC)c2cn[nH]c2c1S(N)(=O)=O,O,200.6
C#CC(F)(F)c1c(C)c(C(=O)OC)c2cn[nH]c2c1S(N)(=O)=[OH+],O,193.8
C#CC(F)(F)c1c(C)c(C(=O)[OH+]C)c2cn[nH]c2c1S(N)(=O)=O,O,180.1

### C#CC(F)(F)c1cccc(O)c1

ion formed,atom,proton affinity (kcal/mol)
C#CC(F)(F)c1cccc([OH2+])c1,O,174.2

### C#CC(F)C(COC(=O)C1CCCCC1)c1ccccn1

ion formed,atom,proton affinity (kcal/mol)
C#CC(F)C(COC(=O)C1CCCCC1)c1cccc[nH+]1,N,235.1

### C#CC(N)(C(=O)OC)c1cccc(OC2CCCCC2)n1

ion formed,atom,proton affinity (kcal/mol)
C#CC(N)(C(=O)OC)c1cccc(OC2CCCCC2)[nH+]1,N,236.6
C#CC([NH3+])(C(=O)OC)c1cccc(OC2CCCCC2)n1,N,232.4
C#CC(N)(C(=O)OC)c1cccc([OH+]C2CCCCC2)n1,O,198.4

### C#CC(N)(SC)c1ccco1

ion formed,atom,proton affinity (kcal/mol)
C#CC([NH3+])(SC)c1ccco1,N,217.4

### C#CC(NC)OC(=O)c1conn1

ion formed,atom,proton affinity (kcal/mol)
C#CC([NH2+]C)OC(=O)c1conn1,N,215.1
C#CC(NC)OC(=O)c1co[nH+]n1,N,183.6

### C#CC(NC)c1ncc(N)c(C)c1Cl

ion formed,atom,proton affinity (kcal/mol)
C#CC([NH2+]C)c1ncc(N)c(C)c1Cl,N,236.9
C#CC(NC)c1[nH+]cc(N)c(C)c1Cl,N,236.7
C#CC(NC)c1ncc([NH3+])c(C)c1Cl,N,204.2